Calculated positions (bohr), relaxed molecules. Atoms in the order of the SMILES, hydrogens last

**CC#CC[C@@H](OC(C)=O)c1ccco1**

{"atoms": ["C", "C", "C", "C", "C", "O", "C", "C", "O", "C", "C", "C", "C", "O", "H", "H", "H", "H", "H", "H", "H", "H", "H", "H", "H", "H"],
 "positions": [[0.621, 6.308, -5.712], [0.959, 5.039, -3.284], [1.222, 3.994, -1.277], [1.511, 2.639, 1.109], [1.203, -0.202, 0.739], [1.673, -1.303, 3.197], [2.465, -3.726, 3.186], [2.755, -4.692, 5.833], [2.871, -4.914, 1.291], [-1.338, -0.925, -0.192], [-2.131, -2.603, -1.959], [-4.833, -2.45, -1.988], [-5.459, -0.701, -0.228], [-3.357, 0.257, 0.891], [-0.022, 4.973, -7.139], [2.39, 7.133, -6.357], [-0.775, 7.81, -5.56], [3.376, 2.984, 1.913], [0.11, 3.289, 2.473], [2.603, -0.924, -0.581], [0.928, -4.654, 6.774], [3.48, -6.605, 5.784], [4.028, -3.471, 6.887], [-0.93, -3.809, -3.069], [-6.124, -3.502, -3.152], [-7.228, 0.047, 0.424]]}

**CC#C/C(C)=C\C(F)(F)F**

{"atoms": ["C", "C", "C", "C", "C", "C", "C", "F", "F", "F", "H", "H", "H", "H", "H", "H", "H"],
 "positions": [[4.35, 4.309, 0.447], [2.584, 2.196, 0.443], [1.064, 0.494, 0.388], [-0.579, -1.647, 0.477], [0.334, -3.79, 2.107], [-2.785, -1.831, -0.755], [-3.978, 0.088, -2.434], [-2.646, 2.196, -2.734], [-6.257, 0.757, -1.537], [-4.379, -0.886, -4.745], [4.626, 5.017, 2.359], [6.178, 3.724, -0.289], [3.641, 5.847, -0.72], [2.161, -4.453, 1.434], [-1.0, -5.354, 2.09], [0.589, -3.139, 4.042], [-3.904, -3.529, -0.568]]}

**C#C/C(CC(=O)OC)=N\C**

{"atoms": ["C", "C", "C", "C", "C", "O", "O", "C", "N", "C", "H", "H", "H", "H", "H", "H", "H", "H", "H"],
 "positions": [[-1.069, -4.436, -1.916], [-0.053, -3.028, -0.435], [1.231, -1.252, 1.195], [2.863, 0.66, -0.135], [1.439, 2.208, -2.063], [2.195, 2.712, -4.147], [-0.779, 3.006, -1.134], [-2.237, 4.506, -2.85], [1.1, -1.228, 3.598], [-0.444, -3.092, 4.877], [-1.971, -5.686, -3.2], [4.403, -0.272, -1.128], [3.638, 1.923, 1.294], [-2.682, 3.422, -4.536], [-3.942, 5.002, -1.832], [-1.191, 6.191, -3.389], [-1.927, -2.097, 5.903], [0.726, -4.047, 6.275], [-1.299, -4.487, 3.622]]}

**C=CO[C@@H](/C=C\CC)C(C)(C)C**

{"atoms": ["C", "C", "O", "C", "C", "C", "C", "C", "C", "C", "C", "C", "H", "H", "H", "H", "H", "H", "H", "H", "H", "H", "H", "H", "H", "H", "H", "H", "H", "H", "H", "H"],
 "positions": [[3.41, 4.414, 0.926], [2.83, 4.206, -1.52], [1.412, 2.421, -2.678], [0.398, 0.45, -1.126], [-1.841, 1.452, 0.295], [-2.422, 1.016, 2.711], [-0.959, -0.519, 4.587], [-0.501, 0.957, 7.023], [-0.223, -1.781, -2.892], [2.182, -2.559, -4.283], [-1.138, -3.997, -1.286], [-2.258, -1.051, -4.804], [4.605, 5.962, 1.495], [2.723, 3.146, 2.363], [3.516, 5.553, -2.895], [1.88, -0.183, 0.168], [-3.078, 2.65, -0.814], [-4.132, 1.885, 3.444], [0.835, -1.138, 3.788], [-2.019, -2.238, 5.023], [0.583, 2.666, 6.65], [-2.29, 1.522, 7.877], [0.529, -0.176, 8.396], [2.869, -1.043, -5.489], [3.675, -3.05, -2.947], [1.81, -4.212, -5.457], [-2.857, -3.526, -0.255], [0.3, -4.566, 0.079], [-1.532, -5.616, -2.497], [-1.683, 0.594, -5.897], [-4.048, -0.63, -3.873], [-2.579, -2.615, -6.107]]}

**COC[C@@H]1C=CCC[C@@H]1c1ccc(C#N)cc1**

{"atoms": ["C", "O", "C", "C", "C", "C", "C", "C", "C", "C", "C", "C", "C", "C", "N", "C", "C", "H", "H", "H", "H", "H", "H", "H", "H", "H", "H", "H", "H", "H", "H", "H", "H", "H"],
 "positions": [[2.437, 4.925, 2.678], [1.309, 2.521, 2.864], [-1.211, 2.572, 1.998], [-2.371, -0.058, 2.1], [-2.684, -0.956, 4.776], [-1.562, -3.001, 5.728], [0.24, -4.618, 4.253], [1.204, -3.254, 1.911], [-1.004, -2.07, 0.474], [-0.311, -1.038, -2.09], [-2.121, -1.019, -4.012], [-1.592, -0.011, -6.372], [0.796, 1.001, -6.847], [1.368, 2.05, -9.279], [1.834, 2.905, -11.24], [2.63, 0.986, -4.953], [2.072, -0.024, -2.599], [2.492, 5.569, 0.712], [1.404, 6.32, 3.802], [4.354, 4.766, 3.395], [-2.333, 3.855, 3.181], [-1.266, 3.299, 0.059], [-4.264, 0.189, 1.296], [-3.928, 0.156, 5.966], [-1.948, -3.532, 7.667], [1.821, -5.161, 5.459], [-0.701, -6.382, 3.718], [2.518, -1.78, 2.487], [2.208, -4.568, 0.679], [-2.393, -3.572, 0.158], [-3.971, -1.816, -3.652], [-3.003, -0.01, -7.848], [4.479, 1.765, -5.335], [3.496, -0.006, -1.136]]}

**Cc1ccc(/N=C\C=C\[SiH3])cc1**

{"atoms": ["C", "C", "C", "C", "C", "N", "C", "C", "C", "Si", "C", "C", "H", "H", "H", "H", "H", "H", "H", "H", "H", "H", "H", "H", "H"],
 "positions": [[-3.696, 4.984, 4.734], [-1.542, 3.638, 3.464], [-1.123, 3.889, 0.876], [0.818, 2.59, -0.323], [2.408, 1.007, 1.064], [4.467, -0.254, -0.067], [4.069, -1.909, -1.781], [1.632, -2.866, -2.683], [1.483, -4.581, -4.551], [-1.564, -5.894, -5.688], [2.05, 0.794, 3.664], [0.079, 2.073, 4.831], [-3.964, 6.867, 3.95], [-3.363, 5.171, 6.754], [-5.46, 3.947, 4.484], [-2.333, 5.116, -0.225], [1.133, 2.816, -2.331], [5.733, -2.762, -2.642], [-0.057, -2.168, -1.762], [3.251, -5.204, -5.398], [-3.629, -4.656, -4.286], [-1.866, -5.431, -8.422], [-1.656, -8.65, -5.261], [3.321, -0.383, 4.747], [-0.192, 1.867, 6.85]]}